Computed electron affinities of radicals (isolated molecules, 298.15 K, ±0.03 eV):

radical: anion | electron affinity (eV)
- CN(C)c1ccc2nc([O])[nH]c2c1: CN(C)c1ccc2nc([O-])[nH]c2c1 | 2.359
- CN(C)c1ccc2c(c1)[N]C(O)=N2: CN(C)c1ccc2nc(O)[n-]c2c1 | 2.574
- CN(C)c1ccc2nc(C[O])[nH]c2c1: CN(C)c1ccc2nc(C[O-])[nH]c2c1 | 2.701
- CN(C)c1ccc2c(c1)[N]C(CO)=N2: CN(C)c1ccc2nc(CO)[n-]c2c1 | 2.893
- CN(C)c1ccc2c(c1)[N]C(C(N)=O)=N2: CN(C)c1ccc2nc(C(N)=O)[n-]c2c1 | 3.026
- CN(C)c1ccc2nc(C([NH])=O)[nH]c2c1: CN(C)c1ccc2nc(C([NH-])=O)[nH]c2c1 | 3.274